Bond strengths of CC(=O)C=CCN(C)C, calculated (gas phase, 298.15 K, ±2 kJ/mol)

bond	radicals formed	bond dissociation enthalpy (kJ/mol)
C-C	[CH3] + CN(C)CC=C[C]=O	353
C-C	C[C]=O + [CH]=CCN(C)C	404
C-C	[CH]=CC(C)=O + [CH2]N(C)C	390
C-N	[CH2]C=CC(C)=O + C[N]C	262
C-N	C[N]CC=CC(C)=O + [CH3]	331
C-H	[CH2]C(=O)C=CCN(C)C + [H]	404
C-H	CC(=O)[C]=CCN(C)C + [H]	460
C-H	CC(=O)C=[C]CN(C)C + [H]	455
C-H	CC(=O)C=C[CH]N(C)C + [H]	304
C-H	[CH2]N(C)CC=CC(C)=O + [H]	389